Enthalpies of homolysis, computed (isolated molecules, 298.15 K, machine-learned potential, ±0.5 kcal/mol)

CNS(=O)(=O)CC(=O)O

bond: radicals formed; enthalpy of homolysis (kcal/mol)
O-H: CNS(=O)(=O)CC([O])=O + [H]; 111.8
C-O: CNS(=O)(=O)C[C]=O + [OH]; 110.2
N-H: C[N]S(=O)(=O)CC(=O)O + [H]; 103.5
C-H: CNS(=O)(=O)[CH]C(=O)O + [H]; 99.5
C-H: [CH2]NS(=O)(=O)CC(=O)O + [H]; 95.9
C-C: [CH2]S(=O)(=O)NC + O=[C]O; 92.8
C-N: [CH3] + [NH]S(=O)(=O)CC(=O)O; 91.1
N-S: C[NH] + O=C(O)C[S](=O)=O; 77.7
C-S: CN[S](=O)=O + [CH2]C(=O)O; 67.8

C1CC2SCC2S1

C-H: [CH]1CSC2CSC12 + [H]; 97.7
C-H: C1CC2SC[C]2S1 + [H]; 95.8
C-H: C1C[C]2SCC2S1 + [H]; 95.7
C-H: [CH]1CC2SCC2S1 + [H]; 93.8
C-H: [CH]1SC2CCSC12 + [H]; 92.2

C=C(C)CC(=O)N(C)C

C-H: [CH]=C(C)CC(=O)N(C)C + [H]; 111.7
C-C: C=[C]CC(=O)N(C)C + [CH3]; 99.6
C-C: C=[C]C + [CH2]C(=O)N(C)C; 95.4
C-H: [CH2]N(C)C(=O)CC(=C)C + [H]; 92.2
C-N: C=C(C)C[C]=O + C[N]C; 90.1
C-H: [CH2]C(=C)CC(=O)N(C)C + [H]; 88.5
C-N: C=C(C)CC(=O)[N]C + [CH3]; 88.4
C-H: C=C(C)[CH]C(=O)N(C)C + [H]; 85.3
C-C: [CH2]C(=C)C + CN(C)[C]=O; 71.7